Bonds broken and formed (calculated, isolated molecules, 298.15 K, bond dissociation enthalpies in kJ/mol, machine-learned potential, ±2 kJ/mol):

CCCC#CC[N+](=O)[O-] + CCl (chloromethane) → CCC (propane) + O=[N+]([O-])CC#CCCl; broken C-C in CCCC#CC[N+](=O)[O-] 331, C-Cl in CCl (chloromethane) 350; formed C-C in CCC (propane) 372, C-Cl in O=[N+]([O-])CC#CCCl 291; ΔH 681 - 663 = 18 kJ/mol

CN(C)CC#CCC(F)(F)F + CCl (chloromethane) → CC#CCC(F)(F)F + CN(C)CCl; broken C-C in CN(C)CC#CCC(F)(F)F 491, C-Cl in CCl (chloromethane) 350; formed C-C in CC#CCC(F)(F)F 531, C-Cl in CN(C)CCl 343; ΔH 841 - 874 = -33 kJ/mol

CN(C)CC#CCC(N)=O + Cl (hydrogen chloride) → NC(=O)CC#CCCl + CNC (dimethylamine); broken C-N in CN(C)CC#CCC(N)=O 285, Cl-H in Cl (hydrogen chloride) 431; formed C-Cl in NC(=O)CC#CCCl 295, N-H in CNC (dimethylamine) 393; ΔH 716 - 688 = 28 kJ/mol